# Computed deprotonation enthalpies (isolated molecules, 298.15 K, ±3 kJ/mol)

## CNc1c(C)nsc1NC(=O)c1cc(Cl)cc(NN)c1OC

ion formed: atom | deprotonation enthalpy (kJ/mol)
- CNc1c(C)nsc1[N-]C(=O)c1cc(Cl)cc(NN)c1OC: N | 1395
- CNc1c(C)nsc1NC(=O)c1cc(Cl)cc([N-]N)c1OC: N | 1437
- C[N-]c1c(C)nsc1NC(=O)c1cc(Cl)cc(NN)c1OC: N | 1488
- CNc1c(C)nsc1NC(=O)c1cc(Cl)cc(N[NH-])c1OC: N | 1523

## CNc1c(CSC2CCCCOC2)cccc1NO

- CNc1c(CSC2CCCCOC2)cccc1[N-]O: N | 1468
- CNc1c(CSC2CCCCOC2)cccc1N[O-]: O | 1470
- C[N-]c1c(CSC2CCCCOC2)cccc1NO: N | 1494

## CNc1c(Cl)cc2cc3ncncc3cc2c1C(N)=O

- C[N-]c1c(Cl)cc2cc3ncncc3cc2c1C(N)=O: N | 1419
- CNc1c(Cl)cc2cc3ncncc3cc2c1C([NH-])=O: N | 1420

## CNc1c(F)coc1F

- C[N-]c1c(F)coc1F: N | 1531

## CNc1c(F)n[nH]c1N(C)c1ccc2c(c1)CCC2

- CNc1c(F)n[n-]c1N(C)c1ccc2c(c1)CCC2: N | 1434
- C[N-]c1c(F)n[nH]c1N(C)c1ccc2c(c1)CCC2: N | 1525